**Heats of reaction (calculated, isolated molecules, 298.15 K, ±0.03 eV)**

reaction: type | reaction enthalpy (eV)
- Nc1ccc(Cl)[nH]1 + O[N+](=O)[O-] -> Nc1cc([N+](=O)[O-])c(Cl)[nH]1 + O: nitration of the aromatic ring with nitric acid | -1.218
- Nc1ccc(Cl)[nH]1 + O[N+](=O)[O-] -> Nc1[nH]c(Cl)cc1[N+](=O)[O-] + O: nitration of the aromatic ring with nitric acid | -1.503
- Nc1ccc(Cl)[nH]1 + ClCl -> Nc1cc(Cl)c(Cl)[nH]1 + Cl: chlorination of the aromatic ring | -1.153
- Nc1ccc(Cl)[nH]1 + ClCl -> Nc1[nH]c(Cl)cc1Cl + Cl: chlorination of the aromatic ring | -1.207